Computed bond dissociation enthalpies of CC(=O)c1cccc(NCN)c1 (isolated molecules, 298.15 K, machine-learned potential, ±0.02 eV)

| bond | radicals formed | bond dissociation enthalpy (eV) |
| --- | --- | --- |
| C-C | [CH3] + NCNc1cccc([C]=O)c1 | 3.688 |
| C-C | C[C]=O + NCNc1c[c]ccc1 | 4.250 |
| C-N | CC(=O)c1c[c]ccc1 + [NH]CN | 4.374 |
| C-N | CC(=O)c1cccc([NH])c1 + [CH2]N | 3.031 |
| C-N | [CH2]Nc1cccc(C(C)=O)c1 + [NH2] | 3.470 |
| C-H | [CH2]C(=O)c1cccc(NCN)c1 + [H] | 4.221 |
| C-H | CC(=O)c1[c]ccc(NCN)c1 + [H] | 4.899 |
| C-H | CC(=O)c1c[c]cc(NCN)c1 + [H] | 4.874 |
| C-H | CC(=O)c1cc[c]c(NCN)c1 + [H] | 4.863 |
| N-H | CC(=O)c1cccc([N]CN)c1 + [H] | 3.895 |
| C-H | CC(=O)c1cccc(N[CH]N)c1 + [H] | 3.931 |
| N-H | CC(=O)c1cccc(NC[NH])c1 + [H] | 4.386 |
| C-H | CC(=O)c1[c]c(NCN)ccc1 + [H] | 4.842 |